## Calculated conformers (gas phase, atoms numbered as in the SMILES, hydrogens last, ±0.1 kcal/mol)

### COc1ccc(C/C(O)=C/N(C)C)cc1

{"conformer": "1", "shape": "C1-O2-C3-C4 0°; C5-C6-C7-C8 93°; C6-C7-C8-O9 179°; C7-C8-O9-H23 180°; C8-C10-N11-C12 -119°", "relative_energy_kcal_per_mol": 0.00}
{"conformer": "2", "shape": "C1-O2-C3-C4 -179°; C5-C6-C7-C8 82°; C6-C7-C8-O9 67°; C7-C8-O9-H23 -179°; C8-C10-N11-C12 122°", "relative_energy_kcal_per_mol": 0.47}
{"conformer": "3", "shape": "C1-O2-C3-C4 -179°; C5-C6-C7-C8 100°; C6-C7-C8-O9 68°; C7-C8-O9-H23 -179°; C8-C10-N11-C12 120°", "relative_energy_kcal_per_mol": 0.54}

### COc1ccc(C/C(O)=C\N(C)C)cc1

{"conformer": "1", "shape": "C1-O2-C3-C4 -180°; C5-C6-C7-C8 71°; C6-C7-C8-O9 53°; C7-C8-O9-H23 -24°; C8-C10-N11-C12 128°", "relative_energy_kcal_per_mol": 0.00}
{"conformer": "2", "shape": "C1-O2-C3-C4 0°; C5-C6-C7-C8 101°; C6-C7-C8-O9 82°; C7-C8-O9-H23 -175°; C8-C10-N11-C12 109°", "relative_energy_kcal_per_mol": 0.04}
{"conformer": "3", "shape": "C1-O2-C3-C4 -1°; C5-C6-C7-C8 73°; C6-C7-C8-O9 53°; C7-C8-O9-H23 -24°; C8-C10-N11-C12 128°", "relative_energy_kcal_per_mol": 0.18}
{"conformer": "4", "shape": "C1-O2-C3-C4 0°; C5-C6-C7-C8 72°; C6-C7-C8-O9 51°; C7-C8-O9-H23 -25°; C8-C10-N11-C12 130°", "relative_energy_kcal_per_mol": 0.19}
{"conformer": "5", "shape": "C1-O2-C3-C4 0°; C5-C6-C7-C8 68°; C6-C7-C8-O9 53°; C7-C8-O9-H23 -24°; C8-C10-N11-C12 134°", "relative_energy_kcal_per_mol": 0.22}

### CP(C)/C=C(/O)CC(C)(C)C

{"conformer": "1", "shape": "C1-P2-C4-C5 -125°; C4-C5-O6-H19 0°; C4-C5-C7-C8 101°; C5-C7-C8-C9 -178°", "relative_energy_kcal_per_mol": 0.00}
{"conformer": "2", "shape": "C1-P2-C4-C5 -136°; C4-C5-O6-H19 -179°; C4-C5-C7-C8 -102°; C5-C7-C8-C9 -62°", "relative_energy_kcal_per_mol": 1.12}

### CP(C)/C=C(\O)CC(N)=O

{"conformer": "1", "shape": "C1-P2-C4-C5 -129°; C4-C5-O6-H18 1°; C4-C5-C7-C8 -108°; C5-C7-C8-N9 -44°; C7-C8-N9-H21 180°", "relative_energy_kcal_per_mol": 0.00}
{"conformer": "2", "shape": "C1-P2-C4-C5 -168°; C4-C5-O6-H18 -159°; C4-C5-C7-C8 132°; C5-C7-C8-N9 -130°; C7-C8-N9-H21 6°; hydrogen bond O6-H···O10 1.84 Å", "relative_energy_kcal_per_mol": 2.34}
{"conformer": "3", "shape": "C1-P2-C4-C5 165°; C4-C5-O6-H18 -162°; C4-C5-C7-C8 132°; C5-C7-C8-N9 -130°; C7-C8-N9-H21 179°; hydrogen bond O6-H···O10 1.84 Å", "relative_energy_kcal_per_mol": 2.44}